Effects of one substituent, calculated (isolated molecules, 298.15 K, ±2 kJ/mol)

Bond dissociation enthalpy

substituent      molecule                             product                                      bond dissociation enthalpy (kJ/mol)
aminomethyl      CC(=O)c1cccc(C(=O)NCCN)c1            CC(=O)c1c[c]cc(C(=O)NCCN)c1 + [H]            471.6
tert-butyl       CC(=O)c1cccc(C(=O)NCC(C)(C)C)c1      CC(=O)c1c[c]cc(C(=O)NCC(C)(C)C)c1 + [H]      472.2
isopropyl        CC(=O)c1cccc(C(=O)NCC(C)C)c1         CC(=O)c1c[c]cc(C(=O)NCC(C)C)c1 + [H]         472.7
ethyl            CCCNC(=O)c1cccc(C(C)=O)c1            CCCNC(=O)c1c[c]cc(C(C)=O)c1 + [H]            472.8
H                CNC(=O)c1cccc(C(C)=O)c1              CNC(=O)c1c[c]cc(C(C)=O)c1 + [H]              472.8
carboxy          CC(=O)c1cccc(C(=O)NCC(=O)O)c1        CC(=O)c1c[c]cc(C(=O)NCC(=O)O)c1 + [H]        472.8
vinyl            C=CCNC(=O)c1cccc(C(C)=O)c1           C=CCNC(=O)c1c[c]cc(C(C)=O)c1 + [H]           472.8
acetamido        CC(=O)NCNC(=O)c1cccc(C(C)=O)c1       CC(=O)NCNC(=O)c1c[c]cc(C(C)=O)c1 + [H]       472.9
amino            CC(=O)c1cccc(C(=O)NCN)c1             CC(=O)c1c[c]cc(C(=O)NCN)c1 + [H]             473.0
methylthio       CSCNC(=O)c1cccc(C(C)=O)c1            CSCNC(=O)c1c[c]cc(C(C)=O)c1 + [H]            473.0
acetoxy          CC(=O)OCNC(=O)c1cccc(C(C)=O)c1       CC(=O)OCNC(=O)c1c[c]cc(C(C)=O)c1 + [H]       473.0
methoxy          COCNC(=O)c1cccc(C(C)=O)c1            COCNC(=O)c1c[c]cc(C(C)=O)c1 + [H]            473.1
mercapto         CC(=O)c1cccc(C(=O)NCS)c1             CC(=O)c1c[c]cc(C(=O)NCS)c1 + [H]             473.2
methylsulfonyl   CC(=O)c1cccc(C(=O)NCS(C)(=O)=O)c1    CC(=O)c1c[c]cc(C(=O)NCS(C)(=O)=O)c1 + [H]    473.3
fluoro           CC(=O)c1cccc(C(=O)NCF)c1             CC(=O)c1c[c]cc(C(=O)NCF)c1 + [H]             473.6
chloro           CC(=O)c1cccc(C(=O)NCCl)c1            CC(=O)c1c[c]cc(C(=O)NCCl)c1 + [H]            473.6
trifluoromethyl  CC(=O)c1cccc(C(=O)NCC(F)(F)F)c1      CC(=O)c1c[c]cc(C(=O)NCC(F)(F)F)c1 + [H]      473.6
bromo            CC(=O)c1cccc(C(=O)NCBr)c1            CC(=O)c1c[c]cc(C(=O)NCBr)c1 + [H]            473.8
cyano            CC(=O)c1cccc(C(=O)NCC#N)c1           CC(=O)c1c[c]cc(C(=O)NCC#N)c1 + [H]           473.9
nitro            CC(=O)c1cccc(C(=O)NC[N+](=O)[O-])c1  CC(=O)c1c[c]cc(C(=O)NC[N+](=O)[O-])c1 + [H]  474.2

substituent      molecule                    product                               bond dissociation enthalpy (kJ/mol)
amino            CC(CN)Cc1ccccc1             [CH2]C(CN)Cc1ccccc1 + [H]             423.4
hydroxy          CC(CO)Cc1ccccc1             [CH2]C(CO)Cc1ccccc1 + [H]             423.6
ethyl            CCCC(C)Cc1ccccc1            [CH2]C(CCC)Cc1ccccc1 + [H]            424.8
methylthio       CSCC(C)Cc1ccccc1            [CH2]C(CSC)Cc1ccccc1 + [H]            425.3
methyl           CCC(C)Cc1ccccc1             [CH2]C(CC)Cc1ccccc1 + [H]             425.3
hydroxymethyl    CC(CCO)Cc1ccccc1            [CH2]C(CCO)Cc1ccccc1 + [H]            425.5
aminomethyl      CC(CCN)Cc1ccccc1            [CH2]C(CCN)Cc1ccccc1 + [H]            425.5
acetyl           CC(=O)CC(C)Cc1ccccc1        [CH2]C(CC(C)=O)Cc1ccccc1 + [H]        425.6
benzyl           CC(CCc1ccccc1)Cc1ccccc1     [CH2]C(CCc1ccccc1)Cc1ccccc1 + [H]     425.8
acetamido        CC(=O)NCC(C)Cc1ccccc1       [CH2]C(CNC(C)=O)Cc1ccccc1 + [H]       425.8
phenyl           CC(Cc1ccccc1)Cc1ccccc1      [CH2]C(Cc1ccccc1)Cc1ccccc1 + [H]      426.2
dimethylamino    CC(Cc1ccccc1)CN(C)C         [CH2]C(Cc1ccccc1)CN(C)C + [H]         426.3
methoxycarbonyl  COC(=O)CC(C)Cc1ccccc1       [CH2]C(CC(=O)OC)Cc1ccccc1 + [H]       426.5
formyl           CC(CC=O)Cc1ccccc1           [CH2]C(CC=O)Cc1ccccc1 + [H]           426.7
methoxy          COCC(C)Cc1ccccc1            [CH2]C(COC)Cc1ccccc1 + [H]            427.1
bromo            CC(CBr)Cc1ccccc1            [CH2]C(CBr)Cc1ccccc1 + [H]            427.6
fluoro           CC(CF)Cc1ccccc1             [CH2]C(CF)Cc1ccccc1 + [H]             427.7
nitro            CC(Cc1ccccc1)C[N+](=O)[O-]  [CH2]C(Cc1ccccc1)C[N+](=O)[O-] + [H]  427.7
cyano            CC(CC#N)Cc1ccccc1           [CH2]C(CC#N)Cc1ccccc1 + [H]           428.7
methylsulfonyl   CC(Cc1ccccc1)CS(C)(=O)=O    [CH2]C(Cc1ccccc1)CS(C)(=O)=O + [H]    428.9

Proton affinity

substituent      molecule                      product                           proton affinity (kJ/mol)
cyano            CCOC(=O)c1cccc(C#N)c1         CCOC(=[OH+])c1cccc(C#N)c1         819.3
trifluoromethyl  CCOC(=O)c1cccc(C(F)(F)F)c1    CCOC(=[OH+])c1cccc(C(F)(F)F)c1    831.5
methylsulfonyl   CCOC(=O)c1cccc(S(C)(=O)=O)c1  CCOC(=[OH+])c1cccc(S(C)(=O)=O)c1  835.0
fluoro           CCOC(=O)c1cccc(F)c1           CCOC(=[OH+])c1cccc(F)c1           841.3
chloro           CCOC(=O)c1cccc(Cl)c1          CCOC(=[OH+])c1cccc(Cl)c1          841.9
formyl           CCOC(=O)c1cccc(C=O)c1         CCOC(=[OH+])c1cccc(C=O)c1         842.1
carboxy          CCOC(=O)c1cccc(C(=O)O)c1      CCOC(=[OH+])c1cccc(C(=O)O)c1      848.0
ethynyl          C#Cc1cccc(C(=O)OCC)c1         C#Cc1cccc(C(=[OH+])OCC)c1         851.1
mercapto         CCOC(=O)c1cccc(S)c1           CCOC(=[OH+])c1cccc(S)c1           853.2
H                CCOC(=O)c1ccccc1              CCOC(=[OH+])c1ccccc1              856.7
vinyl            C=Cc1cccc(C(=O)OCC)c1         C=Cc1cccc(C(=[OH+])OCC)c1         860.3
methylthio       CCOC(=O)c1cccc(SC)c1          CCOC(=[OH+])c1cccc(SC)c1          861.3
acetoxy          CCOC(=O)c1cccc(OC(C)=O)c1     CCOC(=[OH+])c1cccc(OC(C)=O)c1     863.4
methyl           CCOC(=O)c1cccc(C)c1           CCOC(=[OH+])c1cccc(C)c1           864.4
methoxy          CCOC(=O)c1cccc(OC)c1          CCOC(=[OH+])c1cccc(OC)c1          864.5
tert-butyl       CCOC(=O)c1cccc(C(C)(C)C)c1    CCOC(=[OH+])c1cccc(C(C)(C)C)c1    868.7
hydroxymethyl    CCOC(=O)c1cccc(CO)c1          CCOC(=[OH+])c1cccc(CO)c1          872.6
benzyl           CCOC(=O)c1cccc(Cc2ccccc2)c1   CCOC(=[OH+])c1cccc(Cc2ccccc2)c1   876.9
aminomethyl      CCOC(=O)c1cccc(CN)c1          CCOC(=[OH+])c1cccc(CN)c1          877.4
acetamido        CCOC(=O)c1cccc(NC(C)=O)c1     CCOC(=[OH+])c1cccc(NC(C)=O)c1     877.5